Conformers of C=CC/C=C\OCC(=C)C#N (calculated, gas phase, atoms numbered as in the SMILES, hydrogens last, machine-learned potential, ±0.1 kcal/mol)

conformer: shape, energy above the lowest (kcal/mol)
1: C1-C2-C3-C4 120°; C2-C3-C4-C5 -105°; C4-C5-O6-C7 161°; C5-O6-C7-C8 -80°; O6-C7-C8-C9 -4°, 0.00
2: C1-C2-C3-C4 -8°; C2-C3-C4-C5 111°; C4-C5-O6-C7 168°; C5-O6-C7-C8 -80°; O6-C7-C8-C9 -3°, 0.46
3: C1-C2-C3-C4 -120°; C2-C3-C4-C5 -115°; C4-C5-O6-C7 -167°; C5-O6-C7-C8 -177°; O6-C7-C8-C9 1°, 0.94
4: C1-C2-C3-C4 -118°; C2-C3-C4-C5 -114°; C4-C5-O6-C7 167°; C5-O6-C7-C8 177°; O6-C7-C8-C9 -1°, 0.98
5: C1-C2-C3-C4 -118°; C2-C3-C4-C5 -109°; C4-C5-O6-C7 -146°; C5-O6-C7-C8 69°; O6-C7-C8-C9 -125°, 1.30